Calculated positions (Å), relaxed molecules. Atoms in the order of the SMILES, hydrogens last

29
C11H13F3N2
C 3.665 0.074 -0.002
N 3.404 0.873 1.183
C 3.327 2.288 0.857
C 2.249 0.407 1.905
N 1.015 0.501 1.129
C 0.327 -0.561 1.014
C -0.923 -0.610 0.241
C -1.603 -1.818 0.121
C -2.779 -1.899 -0.619
C -3.269 -0.759 -1.237
C -4.530 -0.802 -2.050
F -5.062 -2.026 -2.099
F -4.312 -0.413 -3.313
F -5.465 0.018 -1.552
C -2.598 0.460 -1.120
C -1.432 0.534 -0.383
H 2.889 0.184 -0.771
H 3.729 -0.978 0.276
H 4.620 0.373 -0.431
H 2.523 2.517 0.149
H 3.157 2.860 1.768
H 4.275 2.604 0.425
H 2.125 1.035 2.789
H 2.435 -0.626 2.226
H 0.639 -1.502 1.485
H -1.211 -2.703 0.605
H -3.305 -2.836 -0.715
H -2.996 1.340 -1.605
H -0.895 1.465 -0.276

SMILES: CN(C)C/N=C/c1ccc(C(F)(F)F)cc1


24
C11H12O
C -3.236 0.065 -1.176
C -2.762 0.251 0.056
C -1.370 -0.291 0.198
O -0.489 0.838 0.254
C 0.807 0.611 0.601
C 1.350 -0.644 0.870
C 2.695 -0.745 1.226
C 3.499 0.380 1.310
C 2.949 1.630 1.030
C 1.615 1.748 0.678
C -1.177 -1.129 -1.077
C -2.253 -0.644 -2.064
H -4.201 0.408 -1.522
H -3.262 0.775 0.856
H -1.236 -0.874 1.111
H 0.753 -1.539 0.799
H 3.109 -1.723 1.434
H 4.540 0.291 1.587
H 3.562 2.518 1.089
H 1.171 2.709 0.462
H -0.166 -1.032 -1.463
H -1.344 -2.180 -0.838
H -1.848 0.047 -2.806
H -2.707 -1.469 -2.614

SMILES: C1=C[C@H](Oc2ccccc2)CC1